Conformers of CP(C)CN[C@H]1C[C@@]2(Cl)CCCN[C@]2(C#N)N1 (computed, gas phase, atoms numbered as in the SMILES, hydrogens last, from a machine-learned potential, ±0.4 kJ/mol):

conformer: shape | ΔE (kJ/mol)
1: C1-P2-C4-N5 177°; P2-C4-N5-C6 -174°; C4-N5-C6-C7 176°; C7 on C8 equatorial; Cl9 on C8 axial; C15 on C14 axial; N17 on C14 equatorial | 0.00
2: C1-P2-C4-N5 -72°; P2-C4-N5-C6 -178°; C4-N5-C6-C7 177°; C7 on C8 equatorial; Cl9 on C8 axial; C15 on C14 axial; N17 on C14 equatorial | 2.27
3: C1-P2-C4-N5 50°; P2-C4-N5-C6 176°; C4-N5-C6-C7 178°; C7 on C8 equatorial; Cl9 on C8 axial; C15 on C14 axial; N17 on C14 equatorial | 4.09
4: C1-P2-C4-N5 178°; P2-C4-N5-C6 180°; C4-N5-C6-C7 179°; C7 on C8 equatorial; Cl9 on C8 axial; C15 on C14 axial; N17 on C14 equatorial | 4.77
5: C1-P2-C4-N5 55°; P2-C4-N5-C6 -174°; C4-N5-C6-C7 67°; C7 on C8 equatorial; Cl9 on C8 axial; C15 on C14 axial; N17 on C14 equatorial | 11.15